Deprotonation enthalpies of O=C(O)C(=NC1(OC(F)(F)F)CCSCC1)c1ccncn1 (computed, isolated molecules, 298.15 K, ±3 kJ/mol):

ion formed,atom,deprotonation enthalpy (kJ/mol)
O=C([O-])C(=NC1(OC(F)(F)F)CCSCC1)c1ccncn1,O,1348.9